Acidities (calculated, gas phase, 298.15 K, ±2 kJ/mol)

**CSC(N)C(=O)OCO**

ion formed	atom	deprotonation enthalpy (kJ/mol)
CS[C-](N)C(=O)OCO	C	1484

**CSC(N)C(=O)OCS(C)(=O)=O**

ion formed	atom	deprotonation enthalpy (kJ/mol)
CS[C-](N)C(=O)OCS(C)(=O)=O	C	1453
[CH2-]S(=O)(=O)COC(=O)C(N)SC	C	1497
CSC(N)C(=O)O[CH-]S(C)(=O)=O	C	1500

**CSC(N)C(=O)OC[N+](=O)[O-]**

ion formed	atom	deprotonation enthalpy (kJ/mol)
CS[C-](N)C(=O)OC[N+](=O)[O-]	C	1451
CSC(N)C(=O)O[CH-][N+](=O)[O-]	C	1451

**CSC(N)C(=O)OCc1ccccc1**

ion formed	atom	deprotonation enthalpy (kJ/mol)
CS[C-](N)C(=O)OCc1ccccc1	C	1503